## Enthalpies of homolysis (calculated, isolated molecules, 298.15 K, ±0.02 eV)

### CS(=O)(=O)CC(=O)C=CCCO

bond	radicals formed	enthalpy of homolysis (eV)
C-H	CS(=O)(=O)CC(=O)[C]=CCCO + [H]	4.904
O-H	CS(=O)(=O)CC(=O)C=CCC[O] + [H]	4.691
C-H	CS(=O)(=O)CC(=O)C=[C]CCO + [H]	4.605
C-C	[CH]=CC(=O)CS(C)(=O)=O + [CH2]CO	4.569
C-H	[CH2]S(=O)(=O)CC(=O)C=CCCO + [H]	4.543
C-C	CS(=O)(=O)C[C]=O + [CH]=CCCO	4.437
C-H	CS(=O)(=O)[CH]C(=O)C=CCCO + [H]	4.416
C-O	[CH2]CC=CC(=O)CS(C)(=O)=O + [OH]	4.221
C-H	CS(=O)(=O)CC(=O)C=CC[CH]O + [H]	4.156
C-C	[CH2]S(C)(=O)=O + O=[C]C=CCCO	3.816
C-H	CS(=O)(=O)CC(=O)C=C[CH]CO + [H]	3.748
C-S	[CH3] + O=C(C=CCCO)C[S](=O)=O	3.248
C-C	[CH2]C=CC(=O)CS(C)(=O)=O + [CH2]O	3.124
C-S	C[S](=O)=O + [CH2]C(=O)C=CCCO	2.919

### CS(=O)C=CC(=O)C[Si](C)(C)C

bond	radicals formed	enthalpy of homolysis (eV)
C-H	CS(=O)[C]=CC(=O)C[Si](C)(C)C + [H]	4.750
C-H	CS(=O)C=[C]C(=O)C[Si](C)(C)C + [H]	4.683
C-H	[CH2]S(=O)C=CC(=O)C[Si](C)(C)C + [H]	4.434
C-H	[CH2][Si](C)(C)CC(=O)C=CS(C)=O + [H]	4.394
C-C	[CH]=CS(C)=O + C[Si](C)(C)C[C]=O	4.124
C-H	CS(=O)C=CC(=O)[CH][Si](C)(C)C + [H]	4.093
C-Si	C[Si](C)CC(=O)C=CS(C)=O + [CH3]	4.015
C-Si	[CH2]C(=O)C=CS(C)=O + C[Si](C)C	3.814
C-C	CS(=O)C=C[C]=O + [CH2][Si](C)(C)C	3.606
C-S	C[S]=O + [CH]=CC(=O)C[Si](C)(C)C	2.782
C-S	[CH3] + C[Si](C)(C)CC(=O)C=C[S]=O	2.191